Conformers, calculated (isolated molecules, atoms numbered as in the SMILES, hydrogens last, ±0.1 kcal/mol):

**O/N=C/[C@@H]1CCC[C@H]1S**

conformer: shape | energy above the lowest (kcal/mol)
- 1: H10-O1-N2-C3 180°; N2-C3-C4-C5 113°; C7-C8-S9-H20 -176° | 0.00
- 2: H10-O1-N2-C3 179°; N2-C3-C4-C5 -117°; C7-C8-S9-H20 64° | 0.60
- 3: H10-O1-N2-C3 -179°; N2-C3-C4-C5 111°; C7-C8-S9-H20 -178° | 0.87
- 4: H10-O1-N2-C3 179°; N2-C3-C4-C5 3°; C7-C8-S9-H20 50° | 1.15
- 5: H10-O1-N2-C3 180°; N2-C3-C4-C5 -4°; C7-C8-S9-H20 -65° | 1.30

**O/N=C\[C@@H]1CCC[C@@H]1S**

- 1: H10-O1-N2-C3 178°; N2-C3-C4-C5 -166°; C7-C8-S9-H20 -177° | 0.00
- 2: H10-O1-N2-C3 178°; N2-C3-C4-C5 -160°; C7-C8-S9-H20 -43° | 0.98
- 3: H10-O1-N2-C3 179°; N2-C3-C4-C5 -138°; C7-C8-S9-H20 -70° | 2.06
- 4: H10-O1-N2-C3 -179°; N2-C3-C4-C5 58°; C7-C8-S9-H20 -60° | 2.59

**O/N=C\[C@@H]1CCC[C@H]1S**

- 1: H10-O1-N2-C3 179°; N2-C3-C4-C5 -173°; C7-C8-S9-H20 -176° | 0.00
- 2: H10-O1-N2-C3 -180°; N2-C3-C4-C5 -117°; C7-C8-S9-H20 173° | 0.29
- 3: H10-O1-N2-C3 178°; N2-C3-C4-C5 -167°; C7-C8-S9-H20 174° | 0.64
- 4: H10-O1-N2-C3 -180°; N2-C3-C4-C5 55°; C7-C8-S9-H20 56° | 1.00
- 5: H10-O1-N2-C3 -180°; N2-C3-C4-C5 57°; C7-C8-S9-H20 -174° | 1.10

**C=CC/C=N/CC(N)=O**

- 1: C1-C2-C3-C4 -113°; C2-C3-C4-N5 -114°; C4-N5-C6-C7 137°; N5-C6-C7-N8 15°; C6-C7-N8-H18 -3° | 0.00
- 2: C1-C2-C3-C4 115°; C2-C3-C4-N5 113°; C4-N5-C6-C7 133°; N5-C6-C7-N8 13°; C6-C7-N8-H18 177° | 0.03
- 3: C1-C2-C3-C4 -17°; C2-C3-C4-N5 112°; C4-N5-C6-C7 128°; N5-C6-C7-N8 11°; C6-C7-N8-H18 3° | 0.31
- 4: C1-C2-C3-C4 -15°; C2-C3-C4-N5 117°; C4-N5-C6-C7 -134°; N5-C6-C7-N8 -15°; C6-C7-N8-H18 -179° | 0.47

**O=C[C@@H](Cl)COC(F)(F)F**

- 1: O1-C2-C3-Cl4 -132°; C2-C3-C5-O6 171°; C3-C5-O6-C7 176°; C5-O6-C7-F8 177° | 0.00
- 2: O1-C2-C3-Cl4 171°; C2-C3-C5-O6 -57°; C3-C5-O6-C7 -174°; C5-O6-C7-F8 -178° | 0.34
- 3: O1-C2-C3-Cl4 -133°; C2-C3-C5-O6 176°; C3-C5-O6-C7 -99°; C5-O6-C7-F8 57° | 0.46

**CN(C)[C@@H]1CC[C@@H](C#N)C1**

- 1: C1-N2-C4-C5 -61° | 0.00
- 2: C1-N2-C4-C5 -178° | 0.26
- 3: C1-N2-C4-C5 -76° | 1.12
- 4: C1-N2-C4-C5 51° | 1.94
- 5: C1-N2-C4-C5 66° | 1.96